# Tautomers, calculated (isolated molecules, 298.15 K, from a machine-learned potential, ±0.8 kcal/mol)

tautomer A                            tautomer B                            ΔH (A to B) (kcal/mol)  ΔG (A to B) (kcal/mol)  B at equilibrium (%)
CCOC1(NC(=O)c2cccnn2)CC1              CCOC1(N=C(O)c2cccnn2)CC1              15.1                    15.4                    <1
CCOC1(NCc2cccc(C=NO)c2B(O)O)CC(CC)C1  CCOC1(NCc2cccc(CN=O)c2B(O)O)CC(CC)C1  19.7                    19.7                    <1